Bond dissociation enthalpies (calculated, gas phase, 298.15 K, machine-learned potential, ±0.5 kcal/mol)

**CCN1CCC(C)CC1=O**

bond: radicals formed | bond dissociation enthalpy (kcal/mol)
C-H: [CH2]CN1CCC(C)CC1=O + hydrogen atom, [H] | 102.1
C-H: [CH2]C1CCN(CC)C(=O)C1 + hydrogen atom, [H] | 102.0
C-H: CCN1C[CH]C(C)CC1=O + hydrogen atom, [H] | 99.8
C-H: CCN1CC[C](C)CC1=O + hydrogen atom, [H] | 97.3
C-H: C[CH]N1CCC(C)CC1=O + hydrogen atom, [H] | 94.2
C-H: CCN1CCC(C)[CH]C1=O + hydrogen atom, [H] | 94.1
C-N: ethyl radical, [CH2]C + CC1CC[N]C(=O)C1 | 92.7
C-H: CCN1[CH]CC(C)CC1=O + hydrogen atom, [H] | 90.4
C-C: CCN1CC[CH]CC1=O + methyl radical, [CH3] | 89.4
C-C: methyl radical, [CH3] + [CH2]N1CCC(C)CC1=O | 83.2

**N#Cc1cc(-c2ccccc2)ccn1**

C-C: [C]#N + [c]1cc(-c2ccccc2)ccn1 | 126.4
C-C: N#Cc1c[c]ccn1 + phenyl radical, [c]1ccccc1 | 118.8
C-H: N#Cc1[c]c(-c2ccccc2)ccn1 + hydrogen atom, [H] | 114.4
C-H: N#Cc1cc(-c2ccccc2)[c]cn1 + hydrogen atom, [H] | 113.7
C-H: N#Cc1cc(-c2cc[c]cc2)ccn1 + hydrogen atom, [H] | 113.2
C-H: N#Cc1cc(-c2c[c]ccc2)ccn1 + hydrogen atom, [H] | 113.0
C-H: N#Cc1cc(-c2[c]cccc2)ccn1 + hydrogen atom, [H] | 112.7
C-H: N#Cc1cc(-c2ccccc2)c[c]n1 + hydrogen atom, [H] | 108.4

**CC(C)CNC(=O)CC1CC1**

C-H: CC(C)CNC(=O)CC1[CH]C1 + hydrogen atom, [H] | 109.0
N-H: CC(C)C[N]C(=O)CC1CC1 + hydrogen atom, [H] | 107.9
C-H: CC(C)CNC(=O)C[C]1CC1 + hydrogen atom, [H] | 106.2
C-H: [CH2]C(C)CNC(=O)CC1CC1 + hydrogen atom, [H] | 101.7
C-H: C[C](C)CNC(=O)CC1CC1 + hydrogen atom, [H] | 97.7
C-N: [CH2]C(C)C + [NH]C(=O)CC1CC1 | 97.4
C-N: CC(C)C[NH] + O=[C]CC1CC1 | 97.3
C-C: [CH2]C(=O)NCC(C)C + [CH]1CC1 | 95.7
C-H: CC(C)[CH]NC(=O)CC1CC1 + hydrogen atom, [H] | 93.8
C-H: CC(C)CNC(=O)[CH]C1CC1 + hydrogen atom, [H] | 93.7
C-C: methyl radical, [CH3] + C[CH]CNC(=O)CC1CC1 | 89.7
C-C: CC(C)CN[C]=O + [CH2]C1CC1 | 85.4
C-C: isopropyl radical, C[CH]C + [CH2]NC(=O)CC1CC1 | 82.2

**O=[N+]([O-])c1cc(Br)ccn1**

C-H: O=[N+]([O-])c1[c]c(Br)ccn1 + hydrogen atom, [H] | 116.5
C-H: O=[N+]([O-])c1cc(Br)[c]cn1 + hydrogen atom, [H] | 115.6
C-H: O=[N+]([O-])c1cc(Br)c[c]n1 + hydrogen atom, [H] | 109.1
C-Br: O=[N+]([O-])c1c[c]ccn1 + bromine atom, [Br] | 80.9
C-N: O=[N+][O-] + Brc1c[c]ncc1 | 65.1

**C=CCNc1cccc(N(C)C)c1**

C-H: C=CCNc1[c]ccc(N(C)C)c1 + hydrogen atom, [H] | 113.9
C-H: C=CCNc1cc[c]c(N(C)C)c1 + hydrogen atom, [H] | 112.3
C-H: C=CCNc1c[c]cc(N(C)C)c1 + hydrogen atom, [H] | 112.0
C-H: [CH]=CCNc1cccc(N(C)C)c1 + hydrogen atom, [H] | 111.8
C-H: C=CCNc1[c]c(N(C)C)ccc1 + hydrogen atom, [H] | 111.3
C-H: C=[C]CNc1cccc(N(C)C)c1 + hydrogen atom, [H] | 108.0
C-N: C=CC[NH] + CN(C)c1c[c]ccc1 | 100.7
C-N: C=CCNc1c[c]ccc1 + C[N]C | 94.4
C-C: vinyl radical, [CH]=C + [CH2]Nc1cccc(N(C)C)c1 | 91.4
C-H: [CH2]N(C)c1cccc(NCC=C)c1 + hydrogen atom, [H] | 90.6
N-H: C=CC[N]c1cccc(N(C)C)c1 + hydrogen atom, [H] | 89.0
C-H: C=C[CH]Nc1cccc(N(C)C)c1 + hydrogen atom, [H] | 77.0
C-N: C=CCNc1cccc([N]C)c1 + methyl radical, [CH3] | 69.1
C-N: allyl radical, [CH2]C=C + CN(C)c1cccc([NH])c1 | 58.3

**C=CC(Br)(C(=O)C=O)C(C)(C)c1nnc(C)[nH]1**

C-C: C=CC(Br)(C(=O)C=O)C(C)(C)c1nn[c][nH]1 + methyl radical, [CH3] | 112.9
C-H: [CH]=CC(Br)(C(=O)C=O)C(C)(C)c1nnc(C)[nH]1 + hydrogen atom, [H] | 111.0
C-H: C=[C]C(Br)(C(=O)C=O)C(C)(C)c1nnc(C)[nH]1 + hydrogen atom, [H] | 106.3
C-C: C=CC(Br)([C](C)C)C(=O)C=O + Cc1nn[c][nH]1 | 104.6
C-H: [CH2]C(C)(c1nnc(C)[nH]1)C(Br)(C=C)C(=O)C=O + hydrogen atom, [H] | 102.3
N-H: C=CC(Br)(C(=O)C=O)C(C)(C)C1=NN=C(C)[N]1 + hydrogen atom, [H] | 101.2
C-H: [CH2]c1nnc(C(C)(C)C(Br)(C=C)C(=O)C=O)[nH]1 + hydrogen atom, [H] | 92.2
C-C: vinyl radical, [CH]=C + Cc1nnc(C(C)(C)[C](Br)C(=O)C=O)[nH]1 | 87.6
C-H: C=CC(Br)(C(=O)[C]=O)C(C)(C)c1nnc(C)[nH]1 + hydrogen atom, [H] | 82.9
C-C: C=CC(Br)([C](C)c1nnc(C)[nH]1)C(=O)C=O + methyl radical, [CH3] | 73.7
C-C: C=CC(Br)([C]=O)C(C)(C)c1nnc(C)[nH]1 + formyl radical, [CH]=O | 69.4
C-C: C=C[C](Br)C(C)(C)c1nnc(C)[nH]1 + O=[C]C=O | 61.7
C-C: C=C[C](Br)C(=O)C=O + C[C](C)c1nnc(C)[nH]1 | 54.8
C-Br: C=C[C](C(=O)C=O)C(C)(C)c1nnc(C)[nH]1 + bromine atom, [Br] | 50.5

**CSC(C)CCNC(C)=O**

N-H: CSC(C)CC[N]C(C)=O + hydrogen atom, [H] | 108.5
C-H: [CH2]C(CCNC(C)=O)SC + hydrogen atom, [H] | 100.8
C-H: CSC(C)[CH]CNC(C)=O + hydrogen atom, [H] | 98.6
C-H: [CH2]C(=O)NCCC(C)SC + hydrogen atom, [H] | 98.4
C-N: CSC(C)CC[NH] + acetyl radical, C[C]=O | 97.5
C-N: [CH2]CC(C)SC + CC([NH])=O | 96.9
C-H: [CH2]SC(C)CCNC(C)=O + hydrogen atom, [H] | 93.5
C-H: CSC(C)C[CH]NC(C)=O + hydrogen atom, [H] | 93.4
C-H: CS[C](C)CCNC(C)=O + hydrogen atom, [H] | 92.4
C-C: CSC(C)CCN[C]=O + methyl radical, [CH3] | 88.2
C-C: C[CH]SC + [CH2]CNC(C)=O | 83.8
C-C: [CH2]C(C)SC + [CH2]NC(C)=O | 83.3
C-C: CS[CH]CCNC(C)=O + methyl radical, [CH3] | 82.0
C-S: methyl radical, [CH3] + CC(=O)NCCC(C)[S] | 74.0
C-S: C[S] + C[CH]CCNC(C)=O | 72.8

**O=[N+]([O-])C(CO)CO**

O-H: [O]CC(CO)[N+](=O)[O-] + hydrogen atom, [H] | 107.2
C-H: O=[N+]([O-])[C](CO)CO + hydrogen atom, [H] | 99.2
C-O: [CH2]C(CO)[N+](=O)[O-] + hydroxyl radical, [OH] | 95.5
C-H: O=[N+]([O-])C([CH]O)CO + hydrogen atom, [H] | 92.6
C-C: O=[N+]([O-])[CH]CO + [CH2]O | 87.0
C-N: O=[N+][O-] + OC[CH]CO | 63.9